Reaction enthalpies from bond strengths (computed, gas phase, 298.15 K, bond dissociation enthalpies in kJ/mol, from a machine-learned potential, ±2 kJ/mol)

O=[N+]([O-])c1nnon1 + hydrogen fluoride, F → Fc1nnon1 + O=[NH+][O-]: ΔH 8.2 kJ/mol
  broken: C-N in O=[N+]([O-])c1nnon1 278.1, F-H in hydrogen fluoride, F 570.3
  formed: C-F in Fc1nnon1 545.7, N-H in O=[NH+][O-] 294.5